**Isomers (computed, gas phase, 298.15 K)**

C13H11NS (±0.2 kcal/mol)

isomer,enthalpy above the lowest of these (kcal/mol)
C(=C/c1cccs1)/C=N/c1ccccc1,2.8
C(/C=C/c1cccs1)=N/c1ccccc1,2.4
C(=C\c1cccs1)/C=N/c1ccccc1,0.0
C(=C/c1cccs1)/C=N\c1ccccc1,5.6

C12H13F (±0.2 kcal/mol)

isomer,enthalpy above the lowest of these (kcal/mol)
F/C(=C\Cc1ccccc1)C1CC1,0.0
F/C(=C/Cc1ccccc1)C1CC1,1.1

C10H14S (±0.2 kcal/mol)

isomer,enthalpy above the lowest of these (kcal/mol)
C=C[C@H](C#CC)S/C=C/CC,0.2
C=C[C@H](C#CC)S/C=C\CC,0.0

C9H10FNO2 (±0.6 kcal/mol)

isomer,enthalpy above the lowest of these (kcal/mol)
Nc1ccc([C@H](CF)C(=O)O)cc1,0.0
O=C(CCF)OCc1ccncc1,17.1
O=[N+]([O-])CCCc1ccc(F)cc1,73.1
Nc1ccc(C[C@H](F)C(=O)O)cc1,0.6
O=C(Cc1ccc(F)cc1)NCO,5.7
O=C(COc1ccccc1)NCF,15.8
O=[N+]([O-])c1ccc(CCCF)cc1,75.0
NC[C@H](C(=O)O)c1ccc(F)cc1,3.4